**Computed bonds broken and formed (gas phase, 298.15 K, bond dissociation enthalpies in kJ/mol, ±2 kJ/mol)**

CS(=O)(=O)C1C=CC1 + CCl -> C + CS(=O)(=O)C1C=CC1Cl; broken H-C in CS(=O)(=O)C1C=CC1 380.2, C-Cl in CCl 349.7; formed H-C in C 438.0, C-Cl in CS(=O)(=O)C1C=CC1Cl 315.0; ΔH 729.9 - 753.0 = -23.1 kJ/mol